Conformers (computed, gas phase, atoms numbered as in the SMILES, hydrogens last, machine-learned potential, ±0.4 kJ/mol)

**O=C[C@H]1C=C1c1cccs1**

| conformer | shape | energy above the lowest (kJ/mol) |
| --- | --- | --- |
| 1 | O1-C2-C3-C4 153°; C4-C5-C6-C7 179° | 0.0 |
| 2 | O1-C2-C3-C4 152°; C4-C5-C6-C7 1° | 3.6 |

**C[C@H](c1cccnc1NN)[C@H]1CCCc2c(ccc3nn[nH]c23)C1**

| conformer | shape | energy above the lowest (kJ/mol) |
| --- | --- | --- |
| 1 | C1-C2-C3-C4 -21°; N7-C8-N9-N10 14°; C8-N9-N10-H33 -88°; C1-C2-C11-C12 -68° | 0.0 |
| 2 | C1-C2-C3-C4 -67°; N7-C8-N9-N10 12°; C8-N9-N10-H33 23°; C1-C2-C11-C12 172° | 0.1 |
| 3 | C1-C2-C3-C4 -60°; N7-C8-N9-N10 13°; C8-N9-N10-H33 -91°; C1-C2-C11-C12 179° | 7.4 |
| 4 | C1-C2-C3-C4 -49°; N7-C8-N9-N10 12°; C8-N9-N10-H33 -93°; C1-C2-C11-C12 60° | 8.1 |